Calculated reaction enthalpies from bond strengths (gas phase, 298.15 K, bond dissociation enthalpies in kJ/mol, from a machine-learned potential, ±2 kJ/mol)

C#CC1CCCC(Br)O1 + methane (C) -> C#CC1CCCC(C)O1 + hydrogen bromide (Br): ΔH -4.1 kJ/mol
  broken: C-Br in C#CC1CCCC(Br)O1 297.1, C-H in methane (C) 438.0
  formed: C-C in C#CC1CCCC(C)O1 374.5, Br-H in hydrogen bromide (Br) 364.7

C#CC1CCCC(Cc2ccccc2)O1 + hydrogen peroxide (OO) -> phenol (Oc1ccccc1) + C#CC1CCCC(CO)O1: ΔH -223.8 kJ/mol
  broken: C-C in C#CC1CCCC(Cc2ccccc2)O1 436.6, O-O in hydrogen peroxide (OO) 209.5
  formed: C-O in phenol (Oc1ccccc1) 465.9, C-O in C#CC1CCCC(CO)O1 404.0